Computed tautomeric equilibria (gas phase, 298.15 K, machine-learned potential, ±0.17 kcal/mol)

tautomer A: tautomer B | ΔH (A to B) (kcal/mol) | ΔG (A to B) (kcal/mol)
NC=S: N=CS | 8.9 | 8.9